Calculated conformers (isolated molecules, atoms numbered as in the SMILES, hydrogens last, machine-learned potential, ±0.4 kJ/mol)

**C/C=C(/O)Cc1cccs1**

conformer	shape	ΔE (kJ/mol)
1	C2-C3-O4-H15 -157°; C2-C3-C5-C6 129°; C3-C5-C6-C7 106°	0.0
2	C2-C3-O4-H15 4°; C2-C3-C5-C6 -99°; C3-C5-C6-C7 -109°	0.8
3	C2-C3-O4-H15 7°; C2-C3-C5-C6 -100°; C3-C5-C6-C7 121°	1.2
4	C2-C3-O4-H15 -7°; C2-C3-C5-C6 97°; C3-C5-C6-C7 -118°	1.2
5	C2-C3-O4-H15 -156°; C2-C3-C5-C6 127°; C3-C5-C6-C7 -77°	3.7

**C/C=C(\O)Cc1cccs1**

conformer	shape	ΔE (kJ/mol)
1	C2-C3-O4-H15 161°; C2-C3-C5-C6 -129°; C3-C5-C6-C7 -108°	0.0
2	C2-C3-O4-H15 -1°; C2-C3-C5-C6 3°; C3-C5-C6-C7 -92°	3.2
3	C2-C3-O4-H15 -160°; C2-C3-C5-C6 127°; C3-C5-C6-C7 -74°	3.5
4	C2-C3-O4-H15 4°; C2-C3-C5-C6 -113°; C3-C5-C6-C7 -123°	4.3
5	C2-C3-O4-H15 -3°; C2-C3-C5-C6 112°; C3-C5-C6-C7 -74°	7.0

**Nc1ccc(F)cc1NO**

conformer	shape	ΔE (kJ/mol)
1	H11-N1-C2-C3 134°; C7-C8-N9-O10 17°; C8-N9-O10-H17 -123°	0.0
2	H11-N1-C2-C3 -141°; C7-C8-N9-O10 124°; C8-N9-O10-H17 -114°; hydrogen bond N1-H···O10 2.13 Å	6.1
3	H11-N1-C2-C3 -42°; C7-C8-N9-O10 6°; C8-N9-O10-H17 -120°	12.9
4	H11-N1-C2-C3 167°; C7-C8-N9-O10 115°; C8-N9-O10-H17 -44°	13.2

**O/N=C/c1cnncc1O**

conformer	shape	ΔE (kJ/mol)
1	H11-O1-N2-C3 180°; N2-C3-C4-C5 180°; C8-C9-O10-H15 -180°; hydrogen bond O10-H···N2 1.85 Å	0.0
2	H11-O1-N2-C3 -180°; N2-C3-C4-C5 0°; C8-C9-O10-H15 0°	26.6

**N#CCCN(C=O)CS**

conformer	shape	ΔE (kJ/mol)
1	C2-C3-C4-N5 -60°; C3-C4-N5-C6 -81°; C4-N5-C6-O7 3°; C4-N5-C8-S9 68°; N5-C8-S9-H17 -93°	0.0
2	C2-C3-C4-N5 62°; C3-C4-N5-C6 -94°; C4-N5-C6-O7 171°; C4-N5-C8-S9 -89°; N5-C8-S9-H17 -66°	2.0
3	C2-C3-C4-N5 64°; C3-C4-N5-C6 -118°; C4-N5-C6-O7 -166°; C4-N5-C8-S9 79°; N5-C8-S9-H17 70°	2.4
4	C2-C3-C4-N5 179°; C3-C4-N5-C6 96°; C4-N5-C6-O7 -171°; C4-N5-C8-S9 93°; N5-C8-S9-H17 69°	2.7
5	C2-C3-C4-N5 177°; C3-C4-N5-C6 82°; C4-N5-C6-O7 -3°; C4-N5-C8-S9 -68°; N5-C8-S9-H17 -67°	4.9

**OCCCc1ccccc1**

conformer	shape	ΔE (kJ/mol)
1	H11-O1-C2-C3 -66°; O1-C2-C3-C4 -59°; C2-C3-C4-C5 -63°; C3-C4-C5-C6 -82°	0.0
2	H11-O1-C2-C3 -82°; O1-C2-C3-C4 58°; C2-C3-C4-C5 54°; C3-C4-C5-C6 -112°	1.3
3	H11-O1-C2-C3 -178°; O1-C2-C3-C4 62°; C2-C3-C4-C5 179°; C3-C4-C5-C6 -92°	1.5
4	H11-O1-C2-C3 65°; O1-C2-C3-C4 62°; C2-C3-C4-C5 -180°; C3-C4-C5-C6 -88°	2.5
5	H11-O1-C2-C3 66°; O1-C2-C3-C4 176°; C2-C3-C4-C5 65°; C3-C4-C5-C6 -106°	3.5